# Effects of one substituent (computed, gas phase, 298.15 K, ±0.02 eV)

## Bond dissociation enthalpy

substituent: molecule; product; bond dissociation enthalpy (eV)
- 4-cyanophenyl: N#Cc1ccc(CC(O)Br)cc1; N#Cc1ccc([CH]C(O)Br)cc1 + [H]; 3.806
- hydroxy: OCC(O)Br; O[CH]C(O)Br + [H]; 4.134
- nitro: O=[N+]([O-])CC(O)Br; O=[N+]([O-])[CH]C(O)Br + [H]; 4.193
- tert-butyl: CC(C)(C)CC(O)Br; CC(C)(C)[CH]C(O)Br + [H]; 4.210
- 2-oxopropyl: CC(=O)CCC(O)Br; CC(=O)C[CH]C(O)Br + [H]; 4.249
- carboxymethyl: O=C(O)CCC(O)Br; O=C(O)C[CH]C(O)Br + [H]; 4.252
- H: CC(O)Br; [CH2]C(O)Br + [H]; 4.350

substituent: molecule; product; bond dissociation enthalpy (eV)
- trimethylsilyl: CCC(C)(C)[Si](C)(C)C; [CH3] + [CH2]C(C)(C)[Si](C)(C)C; 3.694
- dimethylphosphino: CCC(C)(C)P(C)C; [CH3] + [CH2]C(C)(C)P(C)C; 3.708
- tert-butyl: CCC(C)(C)C(C)(C)C; [CH3] + [CH2]C(C)(C)C(C)(C)C; 3.787
- methylthio: CCC(C)(C)SC; [CH3] + [CH2]C(C)(C)SC; 3.813
- allyl: C=CCC(C)(C)CC; [CH2]C(C)(C)CC=C + [CH3]; 3.863
- cyclopropyl: CCC(C)(C)C1CC1; [CH3] + [CH2]C(C)(C)C1CC1; 3.881
- trifluoromethyl: CCC(C)(C)C(F)(F)F; [CH3] + [CH2]C(C)(C)C(F)(F)F; 3.884
- isopropenyl: C=C(C)C(C)(C)CC; [CH2]C(C)(C)C(=C)C + [CH3]; 3.891
- 4-fluorophenyl: CCC(C)(C)c1ccc(F)cc1; [CH3] + [CH2]C(C)(C)c1ccc(F)cc1; 3.893
- 4-methylphenyl: CCC(C)(C)c1ccc(C)cc1; [CH3] + [CH2]C(C)(C)c1ccc(C)cc1; 3.894
- vinyl: C=CC(C)(C)CC; [CH2]C(C)(C)C=C + [CH3]; 3.894
- 4-methoxyphenyl: CCC(C)(C)c1ccc(OC)cc1; [CH3] + [CH2]C(C)(C)c1ccc(OC)cc1; 3.894
- cyanomethyl: CCC(C)(C)CC#N; [CH3] + [CH2]C(C)(C)CC#N; 3.895
- acetoxy: CCC(C)(C)OC(C)=O; [CH3] + [CH2]C(C)(C)OC(C)=O; 3.898
- 4-nitrophenyl: CCC(C)(C)c1ccc([N+](=O)[O-])cc1; [CH3] + [CH2]C(C)(C)c1ccc([N+](=O)[O-])cc1; 3.898
- carboxy: CCC(C)(C)C(=O)O; [CH3] + [CH2]C(C)(C)C(=O)O; 3.909
- acetamido: CCC(C)(C)NC(C)=O; [CH3] + [CH2]C(C)(C)NC(C)=O; 3.937
- propynyl: CC#CC(C)(C)CC; [CH2]C(C)(C)C#CC + [CH3]; 3.937
- nitro: CCC(C)(C)[N+](=O)[O-]; [CH3] + [CH2]C(C)(C)[N+](=O)[O-]; 3.947
- cyano: CCC(C)(C)C#N; [CH3] + [CH2]C(C)(C)C#N; 3.966

## Deprotonation enthalpy

substituent: molecule; product; deprotonation enthalpy (eV)
- 2-hydroxyethyl: CN(C)C(N)CCCO; CN(C)C([NH-])CCCO; 16.240
- 4-pyridyl: CN(C)C(N)Cc1ccncc1; CN(C)C([NH-])Cc1ccncc1; 16.390
- 4-chlorophenyl: CN(C)C(N)Cc1ccc(Cl)cc1; CN(C)C([NH-])Cc1ccc(Cl)cc1; 16.453
- chloro: CN(C)C(N)CCl; CN(C)C([NH-])CCl; 16.499
- chloromethyl: CN(C)C(N)CCCl; CN(C)C([NH-])CCCl; 16.500
- 2-furyl: CN(C)C(N)Cc1ccco1; CN(C)C([NH-])Cc1ccco1; 16.688
- H: CC(N)N(C)C; CC([NH-])N(C)C; 16.900